## Vibrations, calculated (gas phase, harmonic)

### CC(C)c1c(N)cccc1Br, C9H12BrN

Vibrational wavenumbers, cm⁻¹: 56, 80, 163, 170, 176, 190, 242, 250, 302, 318, 328, 366, 400, 473, 546, 569, 571, 622, 657, 745, 750, 793, 879, 887, 910, 938, 975, 978, 1060, 1082, 1118, 1148, 1165, 1180, 1227, 1254, 1307, 1320, 1365, 1393, 1410, 1428, 1481, 1493, 1498, 1502, 1510, 1520, 1617, 1642, 1669, 3036, 3043, 3091, 3110, 3114, 3117, 3139, 3173, 3200, 3221, 3578, 3684
Zero-point energy: 120.4 kcal/mol
Entropy at 298.15 K (vibrations below 60 cm^-1 counted as 60): 443.3 J/(mol K)
Rotational constants (GHz): 1.060, 0.658, 0.445

### CC(C)c1c(NCc2ccc3n[nH]nc3c2)nc(N)n1C=O, C14H17N7O

Vibrational wavenumbers, cm⁻¹: 20, 26, 33, 58, 79, 86, 105, 130, 174, 192, 201, 218, 241, 261, 263, 285, 293, 313, 329, 363, 402, 412, 431, 436, 443, 449, 491, 522, 542, 585, 605, 617, 630, 648, 677, 718, 728, 748, 752, 780, 794, 820, 825, 842, 878, 897, 920, 928, 952, 967, 976, 995, 1013, 1030, 1044, 1101, 1116, 1140, 1150, 1153, 1161, 1185, 1197, 1229, 1231, 1274, 1310, 1325, 1330, 1347, 1352, 1361, 1364, 1405, 1416, 1428, 1431, 1439, 1451, 1474, 1479, 1492, 1493, 1496, 1500, 1512, 1515, 1540, 1586, 1598, 1673, 1676, 1692, 1757, 3025, 3035, 3038, 3072, 3083, 3107, 3114, 3118, 3123, 3134, 3163, 3198, 3212, 3551, 3578, 3656, 3720
Zero-point energy: 198.0 kcal/mol
Entropy at 298.15 K (vibrations below 60 cm^-1 counted as 60): 598.7 J/(mol K)
Rotational constants (GHz): 0.407, 0.214, 0.202

### CC(C)c1c(NO)cccc1OC(F)(F)F, C10H12F3NO2

Vibrational wavenumbers, cm⁻¹: 36, 52, 69, 81, 82, 120, 167, 194, 204, 224, 243, 257, 286, 316, 343, 360, 397, 420, 470, 509, 548, 561, 565, 589, 637, 646, 681, 740, 754, 781, 803, 852, 897, 911, 917, 939, 976, 987, 995, 1060, 1084, 1120, 1147, 1167, 1187, 1205, 1239, 1252, 1271, 1300, 1303, 1316, 1365, 1387, 1397, 1412, 1429, 1461, 1490, 1500, 1503, 1509, 1520, 1529, 1632, 1660, 3035, 3044, 3093, 3111, 3119, 3122, 3136, 3199, 3228, 3238, 3567, 3826
Zero-point energy: 135.5 kcal/mol
Entropy at 298.15 K (vibrations below 60 cm^-1 counted as 60): 523.1 J/(mol K)
Rotational constants (GHz): 0.865, 0.375, 0.297